## Reaction energies (computed, isolated molecules, 298.15 K, machine-learned potential, ±3 kJ/mol)

| reaction | ΔH (kJ/mol) |
| --- | --- |
| CC(O)n1ccnc1 + ClCl = OC(CCl)n1ccnc1 + Cl | -109.0 |
| CC(O)n1ccnc1 + O[N+](=O)[O-] = CC(O)n1cncc1[N+](=O)[O-] + O | -117.3 |